Deprotonation enthalpies (computed, gas phase, 298.15 K, ±0.4 kcal/mol)

**CS(=O)CN**

ion formed,atom,deprotonation enthalpy (kcal/mol)
[CH2-]S(=O)CN,C,370.8
CS(=O)[CH-]N,C,378.0

**CC(=O)OC=CB(O)O**

ion formed,atom,deprotonation enthalpy (kcal/mol)
[CH2-]C(=O)OC=CB(O)O,C,352.5
CC(=O)OC=CB([O-])O,O,354.7